## Calculated effects of one substituent (gas phase, 298.15 K, machine-learned potential, ±0.02 eV)

### Addition of methanol to the carbonyl group with CO

substituent: molecule; product; reaction enthalpy (eV)
- methyl: CCC(=O)c1cccc(C(=O)O)c1; CCC(O)(OC)c1cccc(C(=O)O)c1; -0.321
- methylsulfonyl: CS(=O)(=O)CC(=O)c1cccc(C(=O)O)c1; COC(O)(CS(C)(=O)=O)c1cccc(C(=O)O)c1; -0.564
- methoxycarbonyl: COC(=O)CC(=O)c1cccc(C(=O)O)c1; COC(=O)CC(O)(OC)c1cccc(C(=O)O)c1; -0.537
- methoxy: COCC(=O)c1cccc(C(=O)O)c1; COCC(O)(OC)c1cccc(C(=O)O)c1; -0.481
- nitro: O=C(O)c1cccc(C(=O)C[N+](=O)[O-])c1; COC(O)(C[N+](=O)[O-])c1cccc(C(=O)O)c1; -0.569
- amino: NCC(=O)c1cccc(C(=O)O)c1; COC(O)(CN)c1cccc(C(=O)O)c1; -0.515
- ethyl: CCCC(=O)c1cccc(C(=O)O)c1; CCCC(O)(OC)c1cccc(C(=O)O)c1; -0.297
- acetamido: CC(=O)NCC(=O)c1cccc(C(=O)O)c1; COC(O)(CNC(C)=O)c1cccc(C(=O)O)c1; -0.469
- carbamoyl: NC(=O)CC(=O)c1cccc(C(=O)O)c1; COC(O)(CC(N)=O)c1cccc(C(=O)O)c1; -0.508
- tert-butyl: CC(C)(C)CC(=O)c1cccc(C(=O)O)c1; COC(O)(CC(C)(C)C)c1cccc(C(=O)O)c1; -0.163
- methylthio: CSCC(=O)c1cccc(C(=O)O)c1; COC(O)(CSC)c1cccc(C(=O)O)c1; -0.258
- aminomethyl: NCCC(=O)c1cccc(C(=O)O)c1; COC(O)(CCN)c1cccc(C(=O)O)c1; -0.388

### Bond dissociation enthalpy

substituent: molecule; product; bond dissociation enthalpy (eV)
- dimethylamino: CN(C)CNC(=O)OCS; CN(C)C[NH] + O=[C]OCS; 4.501
- hydroxymethyl: O=C(NCCO)OCS; O=[C]OCS + [NH]CCO; 4.443
- tert-butyl: CC(C)(C)CNC(=O)OCS; CC(C)(C)C[NH] + O=[C]OCS; 4.476
- carboxy: O=C(O)CNC(=O)OCS; [NH]CC(=O)O + O=[C]OCS; 4.456
- isopropyl: CC(C)CNC(=O)OCS; CC(C)C[NH] + O=[C]OCS; 4.482
- acetoxy: CC(=O)OCNC(=O)OCS; CC(=O)OC[NH] + O=[C]OCS; 4.568
- phenyl: O=C(NCc1ccccc1)OCS; O=[C]OCS + [NH]Cc1ccccc1; 4.482
- chloro: O=C(NCCl)OCS; O=[C]OCS + [NH]CCl; 4.447
- hydroxy: O=C(NCO)OCS; O=[C]OCS + [NH]CO; 4.506
- ethyl: CCCNC(=O)OCS; CCC[NH] + O=[C]OCS; 4.474
- benzyl: O=C(NCCc1ccccc1)OCS; O=[C]OCS + [NH]CCc1ccccc1; 4.544
- cyclopropyl: O=C(NCC1CC1)OCS; O=[C]OCS + [NH]CC1CC1; 4.473

### Proton affinity

substituent: molecule; product; proton affinity (eV)
- methylthio: C=CC1CN(SC)CCO1; C=CC1C[NH+](SC)CCO1; 9.442
- ethynyl: C#CN1CCOC(C=C)C1; C#C[NH+]1CCOC(C=C)C1; 9.011
- aminomethyl: C=CC1CN(CN)CCO1; C=CC1C[NH+](CN)CCO1; 9.976
- H: C=CC1CNCCO1; C=CC1C[NH2+]CCO1; 9.626
- cyclopropyl: C=CC1CN(C2CC2)CCO1; C=CC1C[NH+](C2CC2)CCO1; 9.820
- phenyl: C=CC1CN(c2ccccc2)CCO1; C=CC1C[NH+](c2ccccc2)CCO1; 9.769
- nitro: C=CC1CN([N+](=O)[O-])CCO1; C=CC1C[NH+]([N+](=O)[O-])CCO1; 8.457
- methoxy: C=CC1CN(OC)CCO1; C=CC1C[NH+](OC)CCO1; 9.439
- mercapto: C=CC1CN(S)CCO1; C=CC1C[NH+](S)CCO1; 9.211
- ethyl: C=CC1CN(CC)CCO1; C=CC1C[NH+](CC)CCO1; 9.916
- isopropyl: C=CC1CN(C(C)C)CCO1; C=CC1C[NH+](C(C)C)CCO1; 10.009
- tert-butyl: C=CC1CN(C(C)(C)C)CCO1; C=CC1C[NH+](C(C)(C)C)CCO1; 10.090